# Conformers, computed (gas phase, atoms numbered as in the SMILES, hydrogens last, machine-learned potential, ±0.4 kJ/mol)

## O=C(NCCO)c1cccc(C2CC2)c1

| conformer | shape | relative energy (kJ/mol) |
| --- | --- | --- |
| 1 | O1-C2-N3-C4 -5°; C2-N3-C4-C5 67°; N3-C4-C5-O6 -85°; C4-C5-O6-H21 42°; O1-C2-C7-C8 -24°; hydrogen bond O6-H···O1 1.85 Å | 0.00 |
| 2 | O1-C2-N3-C4 -5°; C2-N3-C4-C5 69°; N3-C4-C5-O6 -84°; C4-C5-O6-H21 40°; O1-C2-C7-C8 155°; hydrogen bond O6-H···O1 1.85 Å | 3.36 |
| 3 | O1-C2-N3-C4 -5°; C2-N3-C4-C5 69°; N3-C4-C5-O6 -83°; C4-C5-O6-H21 39°; O1-C2-C7-C8 155°; hydrogen bond O6-H···O1 1.85 Å | 3.74 |
| 4 | O1-C2-N3-C4 -6°; C2-N3-C4-C5 167°; N3-C4-C5-O6 55°; C4-C5-O6-H21 71°; O1-C2-C7-C8 20° | 5.59 |
| 5 | O1-C2-N3-C4 8°; C2-N3-C4-C5 82°; N3-C4-C5-O6 62°; C4-C5-O6-H21 -169°; O1-C2-C7-C8 -22° | 7.46 |

## CP(C)NC(=O)[C@@H]1Cc2[nH]cnc2C[C@H]1NN

| conformer | shape | relative energy (kJ/mol) |
| --- | --- | --- |
| 1 | C1-P2-N4-C5 54°; P2-N4-C5-O6 -3°; N4-C5-C7-C8 -141°; C14-C15-N16-N17 -148°; C15-N16-N17-H34 -87° | 0.00 |
| 2 | C1-P2-N4-C5 53°; P2-N4-C5-O6 0°; N4-C5-C7-C8 138°; C14-C15-N16-N17 -61°; C15-N16-N17-H34 85° | 5.72 |
| 3 | C1-P2-N4-C5 177°; P2-N4-C5-O6 6°; N4-C5-C7-C8 -140°; C14-C15-N16-N17 61°; C15-N16-N17-H34 -80° | 7.43 |
| 4 | C1-P2-N4-C5 58°; P2-N4-C5-O6 -11°; N4-C5-C7-C8 55°; C14-C15-N16-N17 63°; C15-N16-N17-H34 82° | 9.67 |
| 5 | C1-P2-N4-C5 178°; P2-N4-C5-O6 -9°; N4-C5-C7-C8 145°; C14-C15-N16-N17 -63°; C15-N16-N17-H34 -83° | 12.49 |

## N[C@@H](C=O)C(=O)OCC(=O)O

| conformer | shape | relative energy (kJ/mol) |
| --- | --- | --- |
| 1 | H12-N1-C2-C3 -106°; N1-C2-C3-O4 -5°; N1-C2-C5-O6 -17°; C2-C5-O7-C8 169°; C5-O7-C8-C9 -74°; hydrogen bond N1-H···O6 2.27 Å; hydrogen bond N1-H···O4 2.23 Å | 0.00 |
| 2 | H12-N1-C2-C3 -133°; N1-C2-C3-O4 7°; N1-C2-C5-O6 -1°; C2-C5-O7-C8 -174°; C5-O7-C8-C9 74°; hydrogen bond N1-H···O4 2.20 Å | 3.13 |
| 3 | H12-N1-C2-C3 -113°; N1-C2-C3-O4 0°; N1-C2-C5-O6 -13°; C2-C5-O7-C8 173°; C5-O7-C8-C9 -71°; hydrogen bond N1-H···O6 2.26 Å; hydrogen bond N1-H···O4 2.21 Å | 4.90 |
| 4 | H12-N1-C2-C3 162°; N1-C2-C3-O4 131°; N1-C2-C5-O6 -23°; C2-C5-O7-C8 -180°; C5-O7-C8-C9 75° | 5.53 |

## C[Si](C)(C)n1nnc(/C=N/OCCc2cnccn2)n1

| conformer | shape | relative energy (kJ/mol) |
| --- | --- | --- |
| 1 | C1-Si2-N5-N6 129°; N7-C8-C9-N10 -175°; C9-N10-O11-C12 179°; N10-O11-C12-C13 -67°; O11-C12-C13-C14 -59° | 0.00 |
| 2 | C1-Si2-N5-N6 97°; N7-C8-C9-N10 170°; C9-N10-O11-C12 179°; N10-O11-C12-C13 64°; O11-C12-C13-C14 57° | 0.60 |
| 3 | C1-Si2-N5-N6 -14°; N7-C8-C9-N10 -5°; C9-N10-O11-C12 -179°; N10-O11-C12-C13 70°; O11-C12-C13-C14 177° | 4.14 |
| 4 | C1-Si2-N5-N6 76°; N7-C8-C9-N10 175°; C9-N10-O11-C12 177°; N10-O11-C12-C13 -178°; O11-C12-C13-C14 64° | 5.21 |
| 5 | C1-Si2-N5-N6 109°; N7-C8-C9-N10 -1°; C9-N10-O11-C12 179°; N10-O11-C12-C13 175°; O11-C12-C13-C14 -66° | 5.44 |

## CCOc1cc2cncc(CO[C@@]3(Cl)Oc4snnc4[C@H]3Cl)c2o1

| conformer | shape | relative energy (kJ/mol) |
| --- | --- | --- |
| 1 | C1-C2-O3-C4 -64°; C2-O3-C4-C5 142°; C9-C10-C11-O12 -124°; C10-C11-O12-C13 -163°; C11-O12-C13-Cl14 -63° | 0.00 |
| 2 | C1-C2-O3-C4 -79°; C2-O3-C4-C5 -4°; C9-C10-C11-O12 -110°; C10-C11-O12-C13 -166°; C11-O12-C13-Cl14 -61° | 0.72 |
| 3 | C1-C2-O3-C4 174°; C2-O3-C4-C5 -146°; C9-C10-C11-O12 126°; C10-C11-O12-C13 -79°; C11-O12-C13-Cl14 -62° | 1.91 |
| 4 | C1-C2-O3-C4 180°; C2-O3-C4-C5 1°; C9-C10-C11-O12 97°; C10-C11-O12-C13 178°; C11-O12-C13-Cl14 60° | 2.88 |
| 5 | C1-C2-O3-C4 80°; C2-O3-C4-C5 2°; C9-C10-C11-O12 9°; C10-C11-O12-C13 -174°; C11-O12-C13-Cl14 -61° | 3.82 |

## C=C[C@@H](N)OC/C=C\C(C)C

| conformer | shape | relative energy (kJ/mol) |
| --- | --- | --- |
| 1 | C1-C2-C3-N4 -128°; C2-C3-N4-H16 66°; C2-C3-O5-C6 170°; C3-O5-C6-C7 -65°; O5-C6-C7-C8 117° | 0.00 |
| 2 | C1-C2-C3-N4 111°; C2-C3-N4-H16 -69°; C2-C3-O5-C6 171°; C3-O5-C6-C7 -70°; O5-C6-C7-C8 111° | 2.05 |
| 3 | C1-C2-C3-N4 127°; C2-C3-N4-H16 176°; C2-C3-O5-C6 73°; C3-O5-C6-C7 173°; O5-C6-C7-C8 129° | 3.02 |
| 4 | C1-C2-C3-N4 15°; C2-C3-N4-H16 62°; C2-C3-O5-C6 106°; C3-O5-C6-C7 -71°; O5-C6-C7-C8 114° | 6.87 |
| 5 | C1-C2-C3-N4 -142°; C2-C3-N4-H16 177°; C2-C3-O5-C6 -74°; C3-O5-C6-C7 -97°; O5-C6-C7-C8 130° | 9.17 |